**Isomers of C5H6O4, computed (isolated molecules, 298.15 K, machine-learned potential, ±0.4 kcal/mol)**

{"isomer": "O=C(O)CC(=O)[C@@H]1CO1", "relative_enthalpy_kcal_per_mol": 35.1}
{"isomer": "O=C/C=C(\\O)CC(=O)O", "relative_enthalpy_kcal_per_mol": 9.3}
{"isomer": "CC(=O)/C=C(\\O)C(=O)O", "relative_enthalpy_kcal_per_mol": 5.7}
{"isomer": "O=C(O)/C=C/CC(=O)O", "relative_enthalpy_kcal_per_mol": 0.0}